**Computed bond dissociation enthalpies (gas phase, 298.15 K, ±2 kJ/mol)**

**CP(C)(=O)Cc1ccc(Cl)cc1**

| bond | radicals formed | bond dissociation enthalpy (kJ/mol) |
| --- | --- | --- |
| C-P | methyl radical, [CH3] + C[P](=O)Cc1ccc(Cl)cc1 | 360.9 |
| C-P | C[P](C)=O + [CH2]c1ccc(Cl)cc1 | 309.3 |
| C-C | [CH2]P(C)(C)=O + Clc1cc[c]cc1 | 438.6 |
| C-Cl | CP(C)(=O)Cc1cc[c]cc1 + chlorine atom, [Cl] | 406.4 |
| C-H | [CH2]P(C)(=O)Cc1ccc(Cl)cc1 + hydrogen atom, [H] | 431.1 |
| C-H | CP(C)(=O)[CH]c1ccc(Cl)cc1 + hydrogen atom, [H] | 371.7 |
| C-H | CP(C)(=O)Cc1[c]cc(Cl)cc1 + hydrogen atom, [H] | 471.2 |
| C-H | CP(C)(=O)Cc1c[c]c(Cl)cc1 + hydrogen atom, [H] | 478.7 |

**CP(C)(=O)Cc1ccc(F)cc1**

| bond | radicals formed | bond dissociation enthalpy (kJ/mol) |
| --- | --- | --- |
| C-P | methyl radical, [CH3] + C[P](=O)Cc1ccc(F)cc1 | 361.0 |
| C-P | C[P](C)=O + [CH2]c1ccc(F)cc1 | 311.0 |
| C-C | [CH2]P(C)(C)=O + Fc1cc[c]cc1 | 438.9 |
| C-F | CP(C)(=O)Cc1cc[c]cc1 + fluorine atom, [F] | 529.8 |
| C-H | [CH2]P(C)(=O)Cc1ccc(F)cc1 + hydrogen atom, [H] | 431.2 |
| C-H | CP(C)(=O)[CH]c1ccc(F)cc1 + hydrogen atom, [H] | 372.5 |
| C-H | CP(C)(=O)Cc1[c]cc(F)cc1 + hydrogen atom, [H] | 474.2 |
| C-H | CP(C)(=O)Cc1c[c]c(F)cc1 + hydrogen atom, [H] | 481.8 |

**CP(C)(=O)Cc1ccccc1**

| bond | radicals formed | bond dissociation enthalpy (kJ/mol) |
| --- | --- | --- |
| C-P | methyl radical, [CH3] + C[P](=O)Cc1ccccc1 | 360.0 |
| C-P | C[P](C)=O + benzyl radical, [CH2]c1ccccc1 | 310.4 |
| C-C | [CH2]P(C)(C)=O + phenyl radical, [c]1ccccc1 | 435.4 |
| C-H | [CH2]P(C)(=O)Cc1ccccc1 + hydrogen atom, [H] | 430.4 |
| C-H | CP(C)(=O)[CH]c1ccccc1 + hydrogen atom, [H] | 373.5 |
| C-H | CP(C)(=O)Cc1[c]cccc1 + hydrogen atom, [H] | 470.3 |
| C-H | CP(C)(=O)Cc1c[c]ccc1 + hydrogen atom, [H] | 471.3 |
| C-H | CP(C)(=O)Cc1cc[c]cc1 + hydrogen atom, [H] | 472.3 |

**CP(C)(=O)Cc1ccco1**

| bond | radicals formed | bond dissociation enthalpy (kJ/mol) |
| --- | --- | --- |
| C-P | methyl radical, [CH3] + C[P](=O)Cc1ccco1 | 362.8 |
| C-P | C[P](C)=O + [CH2]c1ccco1 | 295.7 |
| C-C | [CH2]P(C)(C)=O + [c]1ccco1 | 472.8 |
| C-H | [CH2]P(C)(=O)Cc1ccco1 + hydrogen atom, [H] | 431.9 |
| C-H | CP(C)(=O)[CH]c1ccco1 + hydrogen atom, [H] | 349.7 |
| C-H | CP(C)(=O)Cc1[c]cco1 + hydrogen atom, [H] | 502.6 |
| C-H | CP(C)(=O)Cc1c[c]co1 + hydrogen atom, [H] | 502.1 |
| C-H | CP(C)(=O)Cc1cc[c]o1 + hydrogen atom, [H] | 502.5 |

**CP(C)(=O)Cc1ccncc1**

| bond | radicals formed | bond dissociation enthalpy (kJ/mol) |
| --- | --- | --- |
| C-P | methyl radical, [CH3] + C[P](=O)Cc1ccncc1 | 361.3 |
| C-P | C[P](C)=O + [CH2]c1ccncc1 | 313.4 |
| C-C | [CH2]P(C)(C)=O + [c]1ccncc1 | 434.3 |
| C-H | [CH2]P(C)(=O)Cc1ccncc1 + hydrogen atom, [H] | 431.4 |
| C-H | CP(C)(=O)[CH]c1ccncc1 + hydrogen atom, [H] | 379.4 |
| C-H | CP(C)(=O)Cc1[c]cncc1 + hydrogen atom, [H] | 472.6 |
| C-H | CP(C)(=O)Cc1c[c]ncc1 + hydrogen atom, [H] | 448.1 |

**trimethylphosphine oxide, CP(C)(C)=O**

| bond | radicals formed | bond dissociation enthalpy (kJ/mol) |
| --- | --- | --- |
| C-P | methyl radical, [CH3] + C[P](C)=O | 362.4 |
| C-H | [CH2]P(C)(C)=O + hydrogen atom, [H] | 430.9 |